# Geometry and vibrations (calculated, isolated molecules, Å, at the energy minimum)

## C[C@@H](O)/C=C\C(=O)CC(=O)O, C7H10O4

Harmonic vibrations (cm^-1): 24, 32, 52, 105, 147, 168, 216, 252, 292, 328, 399, 411, 452, 516, 527, 585, 600, 663, 673, 755, 803, 824, 896, 925, 958, 972, 1004, 1089, 1104, 1150, 1161, 1166, 1247, 1249, 1304, 1307, 1354, 1399, 1404, 1434, 1452, 1460, 1494, 1507, 1663, 1736, 1818, 3014, 3044, 3060, 3122, 3138, 3141, 3150, 3194, 3757, 3764
Zero-point energy: 439 kJ/mol
Entropy at 298.15 K (vibrations below 60 cm^-1 counted as 60): 448.8 J/(mol K)
Rotational constants (GHz): 3.172, 0.466, 0.449

21
C[C@@H](O)/C=C\C(=O)CC(=O)O
H -0.9825 2.0458 -0.8942
H 0.1654 3.9857 0.2229
C -0.6210 0.0472 -0.4573
H 0.2193 -2.3971 -1.4625
H 0.8226 -3.0454 0.0641
O -1.2917 -4.3374 -0.4295
O 0.6302 1.9289 1.7554
H 1.9030 3.8197 0.4940
C 0.8494 1.9595 0.3546
H -2.1860 -4.6596 -0.2577
H 1.2247 3.4937 -1.1098
C -0.3224 1.3526 -0.3834
C -1.2967 -3.0242 -0.1374
H 0.6802 0.9972 2.0001
C 0.0588 -2.4135 -0.3821
C 1.0501 3.4056 -0.0378
C 0.1763 -1.0125 0.1867
H 1.7486 1.3837 0.1131
H -1.4840 -0.2780 -1.0222
O 0.9264 -0.8100 1.1257
O -2.2706 -2.4417 0.2573

## C[C@@H](O)/C=C/C(=O)CF, C6H9FO2

Harmonic vibrations (cm^-1): 31, 64, 106, 118, 148, 229, 254, 264, 324, 384, 457, 504, 563, 589, 640, 844, 863, 914, 968, 1018, 1026, 1052, 1080, 1093, 1172, 1196, 1268, 1282, 1308, 1338, 1376, 1390, 1399, 1420, 1483, 1492, 1507, 1680, 1751, 2992, 3052, 3072, 3132, 3136, 3144, 3158, 3220, 3833
Zero-point energy: 379 kJ/mol
Entropy at 298.15 K (vibrations below 60 cm^-1 counted as 60): 418.1 J/(mol K)
Rotational constants (GHz): 2.856, 0.779, 0.654

18
C[C@@H](O)/C=C/C(=O)CF
H -1.6482 1.0899 1.6163
H 2.6946 1.4628 -2.2711
H 0.3227 1.3440 0.2493
C 1.6809 1.8201 -2.0952
C 0.7950 0.6282 -1.7868
H 0.4664 -1.6388 2.1496
C -0.5653 -1.9052 1.9275
H -0.6725 -1.3201 -0.8783
H 1.3104 2.3096 -2.9940
O 0.6596 -0.2084 -2.6568
H -0.5736 -2.8120 1.3256
C -0.5655 -0.5345 -0.1369
H -2.2774 -1.0310 0.9898
F 1.7086 2.7409 -1.0661
C 0.1617 0.5409 -0.4539
O -1.1750 0.3680 2.0361
C -1.2322 -0.7613 1.1838
H -1.0901 -2.0932 2.8611

## C[C@@H](O)/C=C\C(=O)CF, C6H9FO2

Harmonic vibrations (cm^-1): 38, 64, 110, 158, 186, 247, 266, 320, 379, 437, 488, 512, 587, 618, 692, 767, 826, 909, 957, 1012, 1026, 1090, 1100, 1104, 1158, 1220, 1248, 1270, 1307, 1353, 1390, 1400, 1435, 1460, 1482, 1494, 1507, 1655, 1730, 3016, 3045, 3071, 3123, 3130, 3141, 3150, 3210, 3757
Zero-point energy: 381 kJ/mol
Entropy at 298.15 K (vibrations below 60 cm^-1 counted as 60): 407.0 J/(mol K)
Rotational constants (GHz): 3.797, 0.809, 0.707

18
C[C@@H](O)/C=C\C(=O)CF
F 0.1178 3.3032 -1.5882
C -0.7021 -0.5342 -0.5687
O 1.6071 0.9027 0.4943
C -1.2554 -2.3565 1.0407
C 1.0533 2.8409 -0.6868
C 0.8536 1.3790 -0.3389
H -2.2646 -1.9622 1.1563
C -0.2074 0.6283 -1.0246
H -0.9549 -2.8371 1.9684
H 1.6147 -1.1017 0.5238
H -1.4787 -1.0099 -1.1585
H 0.9820 3.4257 0.2287
H -1.2585 -3.1046 0.2487
H -0.2543 -0.5187 1.5106
H -0.6076 1.0693 -1.9255
C -0.2853 -1.2494 0.6961
H 2.0461 2.9656 -1.1171
O 0.9944 -1.8400 0.5407

## C[C@@H](O)/C=C/C(=O)Cl, C5H7ClO2

Harmonic vibrations (cm^-1): 44, 109, 141, 155, 225, 247, 262, 359, 438, 458, 493, 569, 647, 683, 863, 874, 977, 1002, 1051, 1114, 1133, 1188, 1222, 1294, 1319, 1361, 1410, 1427, 1500, 1507, 1702, 1811, 2988, 3040, 3119, 3134, 3191, 3217, 3853
Zero-point energy: 300 kJ/mol
Entropy at 298.15 K (vibrations below 60 cm^-1 counted as 60): 393.9 J/(mol K)
Rotational constants (GHz): 3.345, 0.813, 0.684

15
C[C@@H](O)/C=C/C(=O)Cl
H 1.0926 1.5655 -0.5570
C 0.2754 1.4353 1.4230
H -0.0555 0.6701 2.1229
C -0.3421 0.0343 -0.5244
O -1.3969 -3.2071 -1.5902
C -1.4041 -2.0353 -1.3923
H 0.5418 -1.8782 -0.4977
O 1.8321 -0.1176 0.3839
Cl -2.8376 -1.0735 -1.8814
H 2.5292 0.3595 0.8371
C -0.3153 -1.2774 -0.7651
H 1.0771 2.0125 1.8836
H -1.2098 0.6188 -0.8011
H -0.5538 2.1117 1.2203
C 0.7669 0.7816 0.1383